**Electron affinities of radicals (computed, isolated molecules, 298.15 K, ±1.8 kJ/mol)**

{"radical": "[CH2]S(=O)C1COO1", "anion": "[CH2-]S(=O)C1COO1", "electron_affinity_kj_per_mol": 212.0}